Geometry of CS[C@@H](CN)CC(F)F, C5H11F2NS (calculated, isolated molecules, Å, at the energy minimum)

20
C5H11F2NS
C -1.7391 0.2397 1.4681
S -0.0779 -0.4406 1.6367
C 0.5267 -0.3799 -0.0803
C -0.3513 -1.1741 -1.0365
N -0.4146 -2.5702 -0.6363
C 0.7288 1.0438 -0.5852
C 1.7832 1.8010 0.1731
F 1.8938 3.0587 -0.3358
F 2.9935 1.1988 0.0063
H -2.3785 -0.4070 0.8718
H -1.7294 1.2425 1.0474
H -2.1411 0.2929 2.4769
H 1.4923 -0.8840 -0.0141
H -1.3292 -0.6808 -1.1142
H 0.1069 -1.1219 -2.0261
H -1.0362 -3.0899 -1.2394
H -0.7656 -2.6437 0.3105
H -0.1999 1.6131 -0.5331
H 1.0411 1.0213 -1.6314
H 1.5964 1.8802 1.2415

Rotational constants (GHz): 1.933, 0.773, 0.672